# Computed conformers (gas phase, atoms numbered as in the SMILES, hydrogens last, from a machine-learned potential, ±0.1 kcal/mol)

## Oc1nc(-c2ccccc2)c[nH]1

conformer	shape	energy above the lowest (kcal/mol)
1	H13-O1-C2-N3 0°; N3-C4-C5-C6 0°	0.00
2	H13-O1-C2-N3 178°; N3-C4-C5-C6 0°	6.47

## CC[C@H]1C[C@@H](c2ccccc2)CCC1=O

conformer	shape	energy above the lowest (kcal/mol)
1	C1-C2-C3-C4 166°; C4-C5-C6-C7 62°	0.00
2	C1-C2-C3-C4 63°; C4-C5-C6-C7 -118°	0.35
3	C1-C2-C3-C4 -54°; C4-C5-C6-C7 -120°	0.75
4	C1-C2-C3-C4 -57°; C4-C5-C6-C7 -109°	4.37

## CC[C@H](N=O)OC(C)=O

conformer	shape	energy above the lowest (kcal/mol)
1	C1-C2-C3-N4 -173°; C2-C3-N4-O5 -125°; C2-C3-O6-C7 -163°; C3-O6-C7-C8 -174°	0.00
2	C1-C2-C3-N4 -66°; C2-C3-N4-O5 -126°; C2-C3-O6-C7 -164°; C3-O6-C7-C8 -173°	0.74
3	C1-C2-C3-N4 60°; C2-C3-N4-O5 74°; C2-C3-O6-C7 -170°; C3-O6-C7-C8 -177°	1.89
4	C1-C2-C3-N4 -66°; C2-C3-N4-O5 -129°; C2-C3-O6-C7 -94°; C3-O6-C7-C8 -179°	3.04

18
CC[C@H](N=O)OC(C)=O conformer 1, 0.00 kcal/mol
C -1.232 -2.085 0.294
C 0.252 -1.807 0.475
C 0.706 -0.602 -0.319
N 2.201 -0.521 -0.213
O 2.607 0.534 0.194
O 0.072 0.548 0.179
C 0.104 1.636 -0.638
C -0.470 2.830 0.056
O 0.534 1.602 -1.758
H -1.530 -2.960 0.868
H -1.829 -1.240 0.628
H -1.466 -2.273 -0.754
H 0.487 -1.632 1.526
H 0.848 -2.658 0.146
H 0.521 -0.718 -1.389
H 0.199 3.121 0.863
H -1.434 2.581 0.494
H -0.571 3.644 -0.652

18
CC[C@H](N=O)OC(C)=O conformer 2, 0.74 kcal/mol
C 0.852 1.465 -2.365
C 0.219 1.356 -0.985
C 0.154 -0.074 -0.488
N -0.792 -0.833 -1.374
O -1.671 -1.398 -0.780
O -0.264 -0.076 0.852
C -0.046 -1.234 1.532
C -0.676 -1.175 2.887
O 0.580 -2.152 1.079
H 0.276 0.922 -3.110
H 0.912 2.507 -2.672
H 1.864 1.059 -2.360
H 0.795 1.921 -0.254
H -0.791 1.768 -0.987
H 1.106 -0.595 -0.604
H -1.757 -1.121 2.768
H -0.353 -0.278 3.410
H -0.408 -2.062 3.448

18
CC[C@H](N=O)OC(C)=O conformer 3, 1.89 kcal/mol
C -1.191 1.922 0.656
C -0.728 0.741 1.500
C 0.374 -0.075 0.859
N 1.580 0.790 0.622
O 2.160 1.030 1.650
O -0.069 -0.526 -0.405
C 0.742 -1.443 -0.995
C 0.231 -1.811 -2.352
O 1.731 -1.873 -0.467
H -0.378 2.622 0.472
H -1.573 1.587 -0.306
H -1.985 2.458 1.171
H -1.559 0.066 1.700
H -0.347 1.079 2.464
H 0.694 -0.909 1.481
H 0.358 -0.960 -3.018
H -0.831 -2.040 -2.304
H 0.790 -2.659 -2.729

18
CC[C@H](N=O)OC(C)=O conformer 4, 3.04 kcal/mol
C -1.996 1.620 -1.010
C -1.108 0.389 -0.893
C 0.213 0.685 -0.207
N 0.997 1.608 -1.074
O 2.125 1.256 -1.299
O 0.947 -0.495 0.037
C 0.773 -1.058 1.255
C 1.627 -2.278 1.398
O 0.026 -0.616 2.088
H -1.520 2.395 -1.605
H -2.942 1.360 -1.479
H -2.212 2.033 -0.026
H -1.603 -0.380 -0.299
H -0.898 -0.039 -1.874
H 0.050 1.233 0.723
H 1.448 -2.732 2.365
H 2.674 -1.998 1.300
H 1.398 -2.981 0.600

## CP(C)c1cccc2nnncc12

conformer	shape	energy above the lowest (kcal/mol)
1	C1-P2-C4-C5 -104°	0.00
2	C1-P2-C4-C5 128°	2.35